Enthalpies of isomers, calculated (gas phase, 298.15 K)

**C16H17N3S (±4 kJ/mol)**

isomer	enthalpy above the lowest of these (kJ/mol)
C(#C[C@@H]1CC[C@@H](/C=C/c2ccsc2)CC1)c1cnn[nH]1	0
C#Cc1nc(C)c(C#C/N=C\C2CCCCC2)c(S)n1	54

**C13H18N4O5 (±4 kJ/mol)**

isomer	enthalpy above the lowest of these (kJ/mol)
CC(C)(C)NC(=O)c1nc(O)c([C@H](N)/C=N\O)cc1C(=O)O	0
CC(=O)Nc1cc(C(=O)O[C@H]2CCCN2)oc1C(=O)CNN	97
COC(=O)c1[nH]nc(O[C@H]2[C@H]3[C@H](/C=N/O)CCC[C@]32O)c1N	303
COC(=O)/C(=N\[C@H]1C[C@H](NO)CO1)[C@H](OC)c1ccnnc1	412
O=C(N[C@H]1CCOc2conc21)[C@@H]1CC[C@@H]([N+](=O)[O-])CNC1	427

**C14H14O2 (±1.1 kJ/mol)**

isomer	enthalpy above the lowest of these (kJ/mol)
c1ccc(O[C@@H]2C=C[C@@H]([C@H]3CO3)C=C2)cc1	0
c1ccc(O[C@@H]2C=C[C@H]([C@H]3CO3)C=C2)cc1	0

**C7H14N8O (±1.1 kJ/mol)**

isomer	enthalpy above the lowest of these (kJ/mol)
CN[C@H]1CCN[C@@H](NC(=O)c2nnn[nH]2)N1	0
CN[C@H]1CCN[C@H](NC(=O)c2nnn[nH]2)N1	0